Reaction thermochemistry (calculated, isolated molecules, 298.15 K, ±3 kJ/mol):

reaction: type; ΔH (kJ/mol); ΔG (kJ/mol); log10 K
CC#CC1C=CCCC1 + Br (hydrogen bromide) → CC#CC1CCCC(Br)C1: addition of hydrogen bromide to the C=C bond; -81; -34; 6.0
CC#CC1C=CCCC1 + O (water) → CC#CC1CCCC(O)C1: addition of water to the C=C bond; -48; 0; 0.1
CC#CC1C=CCCC1 + [H][H] (hydrogen) → CC=CC1C=CCCC1: hydrogenation of the C#C bond to C=C; -164; -124; 21.7
CC#CC1C=CCCC1 + O (water) → CC#CC1CCCCC1O: addition of water to the C=C bond; -56; -7; 1.2
CC#CC1C=CCCC1Cc1ccccc1 + [H][H] (hydrogen) → CC#CC1CCCCC1Cc1ccccc1: hydrogenation of the C=C bond; -124; -86; 15.0
CC#CC1C=CCCC1Cc1ccccc1 + O (water) → CC#CC1C(O)CCCC1Cc1ccccc1: addition of water to the C=C bond; -54; -5; 0.8
CC#CC1C=CCCC1Cc1ccccc1 + C (methane) → C#CC (propyne) + CC1C=CCCC1Cc1ccccc1: exchange of groups with methane; 26; 24; -4.1
CC#CC1C=CCCC1Cc1ccccc1 + [H][H] (hydrogen) → CC=CC1C=CCCC1Cc1ccccc1: hydrogenation of the C#C bond to C=C; -163; -123; 21.6
CC#CC1CC=CCC1 + Br (hydrogen bromide) → CC#CC1CCCC(Br)C1: addition of hydrogen bromide to the C=C bond; -77; -29; 5.2
CC#CC1CC=CCC1 + C (methane) → C#CC (propyne) + CC1CC=CCC1: exchange of groups with methane; 23; 23; -4.1
CC#CC1CC=CCC1 + [H][H] (hydrogen) → CC=CC1CC=CCC1: hydrogenation of the C#C bond to C=C; -161; -121; 21.3
CC#CC1CC=CCC1 + ClCl (chlorine) → CC#CC1CCC=CC1Cl + Cl (hydrogen chloride): chlorination of a saturated carbon; -128; -125; 22.0
CC#CC1CCC=CC1C(C)(C)C + Br (hydrogen bromide) → CC#CC1CCCC(Br)C1C(C)(C)C: addition of hydrogen bromide to the C=C bond; -64; -15; 2.7
CC#CC1CCC=CC1C(C)(C)C + BrBr (bromine) → CC#CC1CCC(Br)C(Br)C1C(C)(C)C: addition of bromine to the C=C bond; -119; -67; 11.7
CC#CC1CCC=CC1C(C)(C)C + C (methane) → C#CC1CCC=CC1C(C)(C)C + CC (ethane): exchange of groups with methane; 29; 30; -5.3
CC#CC1CCC=CC1C(C)(C)C + Br (hydrogen bromide) → CC#CC1CCC(Br)CC1C(C)(C)C: addition of hydrogen bromide to the C=C bond; -71; -25; 4.4
CC#CC1CCC=CC1C(F)(F)F + Br (hydrogen bromide) → CC#CC1CCC(Br)CC1C(F)(F)F: addition of hydrogen bromide to the C=C bond; -72; -26; 4.5
CC#CC1CCC=CC1C(F)(F)F + C (methane) → C#CC1CCC=CC1C(F)(F)F + CC (ethane): exchange of groups with methane; 29; 30; -5.3
CC#CC1CCC=CC1C(F)(F)F + O (water) → CC#CC1CCCC(O)C1C(F)(F)F: addition of water to the C=C bond; -36; 13; -2.3
CC#CC1CCC=CC1C(F)(F)F + Br (hydrogen bromide) → CC#CC1CCCC(Br)C1C(F)(F)F: addition of hydrogen bromide to the C=C bond; -60; -12; 2.2
CC#CC1CCC=CC1c1ccc(OC)cc1 + BrBr (bromine) → CC#CC1CCC(Br)C(Br)C1c1ccc(OC)cc1: addition of bromine to the C=C bond; -119; -67; 11.7
CC#CC1CCC=CC1c1ccc(OC)cc1 + Cl (hydrogen chloride) → CC#CC1CCCC(Cl)C1c1ccc(OC)cc1: addition of hydrogen chloride to the C=C bond; -49; -1; 0.2
CC#CC1CCC=CC1c1ccc(OC)cc1 + C (methane) → C#CC (propyne) + COc1ccc(C2C=CCCC2C)cc1: exchange of groups with methane; 23; 22; -3.8
CC#CC1CCC=CC1c1ccc(OC)cc1 + O (water) → CC#CC1CCC(O)CC1c1ccc(OC)cc1: addition of water to the C=C bond; -43; 5; -1.0
CC(=O)C1C=CCCC1 + C (methane) → CC1C=CCCC1 + CC=O (acetaldehyde): exchange of groups with methane; 38; 29; -5.1
CC(=O)C1C=CCCC1 + ClCl (chlorine) → CC(=O)C1C=CCC(Cl)C1 + Cl (hydrogen chloride): chlorination of a saturated carbon; -132; -131; 22.9
CC(=O)C1C=CCCC1 + O (water) → CC(O)(O)C1C=CCCC1: hydration of the carbonyl group; -26; 25; -4.4
CC(=O)C1C=CCCC1 + [H][H] (hydrogen) → CC(=O)C1CCCCC1 (acetylcyclohexane): hydrogenation of the C=C bond; -118; -81; 14.3
CC(=O)C1C=CCCC1C(C)=O + ClCl (chlorine) → CC(=O)C1CCC=CC1C(=O)CCl + Cl (hydrogen chloride): chlorination of a saturated carbon; -105; -100; 17.5
CC(=O)C1C=CCCC1C(C)=O + C#N (hydrogen cyanide) → CC(=O)C1C=CCCC1C(C)(O)C#N: addition of hydrogen cyanide to the carbonyl group; -42; 10; -1.7
CC(=O)C1C=CCCC1C(C)=O + CN (methylamine) → CN=C(C)C1CCC=CC1C(C)=O + O (water): imine formation with methylamine; -3; 3; -0.5
CC(=O)C1C=CCCC1C(C)=O + BrBr (bromine) → CC(=O)C1CCC(Br)C(Br)C1C(C)=O: addition of bromine to the C=C bond; -130; -77; 13.5